Bonds broken and formed, calculated (isolated molecules, 298.15 K, bond dissociation enthalpies in kJ/mol, ±2 kJ/mol)

C#Cc1ccc([N+](=O)[O-])[nH]1 + N -> Nc1ccc([N+](=O)[O-])[nH]1 + C#C
Broken: C-C in C#Cc1ccc([N+](=O)[O-])[nH]1 615.5, N-H in N 448.6
Formed: C-N in Nc1ccc([N+](=O)[O-])[nH]1 462.3, C-H in C#C 557.2
ΔH = 1064.1 - 1019.5 = 44.6 kJ/mol

C=Cc1ccc(C(C)=O)[nH]1 + CCl -> C + C=Cc1ccc(C(=O)CCl)[nH]1
Broken: H-C in C=Cc1ccc(C(C)=O)[nH]1 402.2, C-Cl in CCl 349.7
Formed: H-C in C 438.0, C-Cl in C=Cc1ccc(C(=O)CCl)[nH]1 313.6
ΔH = 751.9 - 751.6 = 0.3 kJ/mol

C=Cc1ccc(C2CC2)[nH]1 + C -> C=CC + c1c[nH]c(C2CC2)c1
Broken: C-C in C=Cc1ccc(C2CC2)[nH]1 523.7, C-H in C 438.0
Formed: C-C in C=CC 423.0, C-H in c1c[nH]c(C2CC2)c1 499.8
ΔH = 961.7 - 922.8 = 38.9 kJ/mol